Vibrations of CC(=O)C[C@H](C=O)CCO, C7H12O3, calculated (gas phase, harmonic)

Harmonic vibrations (cm^-1): 28, 72, 83, 92, 138, 175, 182, 224, 259, 335, 386, 415, 465, 514, 573, 597, 678, 803, 813, 854, 887, 934, 971, 1000, 1026, 1059, 1114, 1128, 1160, 1194, 1204, 1243, 1278, 1307, 1331, 1385, 1397, 1407, 1410, 1430, 1444, 1457, 1474, 1485, 1486, 1515, 1762, 1776, 2932, 3006, 3015, 3023, 3030, 3048, 3068, 3076, 3093, 3119, 3168, 3749
Zero-point energy: 116.2 kcal/mol
Entropy at 298.15 K (vibrations below 60 cm^-1 counted as 60): 441.9 J/(mol K)
Rotational constants (GHz): 1.316, 1.145, 0.694